Computed geometry (gas phase, Å, at the energy minimum):

C#CCc1ccc(Oc2ccccc2)o1, C13H10O2

Rotational constants (GHz): 1.073, 0.381, 0.308

25
C#CCc1ccc(Oc2ccccc2)o1 C13H10O2
C 3.712 -0.331 -1.525
C 3.493 -0.712 -0.403
C 3.215 -1.170 0.960
C 1.959 -0.598 1.517
C 1.699 0.268 2.526
C 0.273 0.444 2.561
C -0.205 -0.338 1.568
O -1.456 -0.611 1.165
C -1.860 -0.082 -0.051
C -3.112 -0.487 -0.493
C -3.602 0.015 -1.691
C -2.846 0.911 -2.441
C -1.595 1.302 -1.983
C -1.089 0.808 -0.783
O 0.794 -0.988 0.919
H 3.904 0.001 -2.514
H 4.036 -0.884 1.617
H 3.159 -2.260 0.967
H 2.430 0.731 3.165
H -0.311 1.059 3.220
H -3.681 -1.184 0.104
H -4.577 -0.297 -2.038
H -3.230 1.299 -3.373
H -0.999 1.996 -2.558
H -0.112 1.110 -0.434

NCNC(=O)N(N)c1nnno1, C3H7N7O2

Rotational constants (GHz): 1.848, 0.601, 0.470

19
NCNC(=O)N(N)c1nnno1 C3H7N7O2
N -3.010 0.919 -0.555
C -1.737 1.421 -0.996
N -0.557 0.841 -0.353
C -0.238 -0.431 -0.620
O -0.847 -1.163 -1.377
N 0.911 -0.969 0.042
N 1.263 -2.300 -0.238
C 1.700 -0.315 0.926
N 1.558 0.920 1.349
N 2.600 1.089 2.216
N 3.310 0.073 2.322
O 2.738 -0.930 1.455
H -3.130 1.047 0.440
H -3.078 -0.069 -0.758
H -1.656 1.243 -2.065
H -1.686 2.491 -0.815
H -0.008 1.362 0.317
H 1.423 -2.363 -1.236
H 0.444 -2.867 -0.054

CCO[C@@]12CCC[C@@H](C#Cc3nnns3)[C@@]1(F)[C@@H]2CC, C14H18FN3OS

Rotational constants (GHz): 0.506, 0.168, 0.166

38
CCO[C@@]12CCC[C@@H](C#Cc3nnns3)[C@@]1(F)[C@@H]2CC C14H18FN3OS
C 0.660 -1.169 2.984
C 1.394 -0.855 1.703
O 0.449 -0.889 0.644
C 1.008 -0.527 -0.595
C 1.407 -1.748 -1.381
C 0.058 -2.354 -1.912
C -1.256 -1.795 -1.292
C -1.382 -0.221 -1.245
C -2.038 0.239 -0.031
C -2.566 0.609 0.991
C -3.144 1.007 2.215
N -2.448 1.388 3.270
N -3.262 1.701 4.301
N -4.519 1.578 4.091
S -4.816 1.045 2.531
C 0.036 0.272 -1.410
F 0.317 0.191 -2.769
C 1.144 0.987 -0.695
C 2.178 1.733 -1.495
C 1.658 3.085 -1.964
H 0.199 -2.154 2.926
H 1.352 -1.160 3.825
H -0.118 -0.429 3.165
H 1.855 0.137 1.753
H 2.190 -1.583 1.512
H 2.061 -1.515 -2.217
H 1.929 -2.449 -0.731
H 0.048 -3.429 -1.734
H 0.020 -2.215 -2.990
H -2.094 -2.193 -1.862
H -1.348 -2.159 -0.273
H -1.956 0.136 -2.101
H 0.869 1.448 0.247
H 3.059 1.865 -0.864
H 2.487 1.135 -2.351
H 0.802 2.956 -2.625
H 1.341 3.696 -1.118
H 2.426 3.634 -2.506

CCO[C@@]12CCC[C@@H](C#Cc3nnns3)[C@]1(F)[C@H]2CC, C14H18FN3OS

Rotational constants (GHz): 0.577, 0.157, 0.146

38
CCO[C@@]12CCC[C@@H](C#Cc3nnns3)[C@]1(F)[C@H]2CC C14H18FN3OS
C -2.019 -2.995 -0.296
C -1.071 -1.834 -0.462
O -0.379 -1.664 0.776
C 0.537 -0.621 0.741
C 1.823 -0.880 -0.033
C 2.213 0.256 -0.976
C 2.072 1.619 -0.310
C 0.597 1.917 0.011
C -0.153 2.095 -1.234
C -0.743 2.183 -2.284
C -1.444 2.307 -3.505
N -1.635 1.313 -4.350
N -2.332 1.723 -5.432
N -2.674 2.956 -5.452
S -2.143 3.750 -4.076
C -0.017 0.785 0.805
F -1.381 0.907 0.876
C 0.627 0.190 2.018
C -0.209 -0.182 3.217
C 0.429 -1.327 3.992
H -1.471 -3.904 -0.059
H -2.580 -3.155 -1.216
H -2.722 -2.795 0.510
H -1.607 -0.914 -0.705
H -0.355 -2.031 -1.265
H 1.697 -1.802 -0.599
H 2.628 -1.061 0.683
H 1.574 0.232 -1.861
H 3.238 0.114 -1.318
H 2.651 1.656 0.615
H 2.452 2.408 -0.958
H 0.520 2.839 0.593
H 1.626 0.545 2.251
H -0.320 0.696 3.856
H -1.205 -0.467 2.887
H -0.159 -1.580 4.873
H 0.498 -2.213 3.362
H 1.435 -1.067 4.324

NCCC(=O)C(=O)C[C@@H]1CO1, C7H11NO3

Rotational constants (GHz): 1.980, 0.619, 0.561

22
NCCC(=O)C(=O)C[C@@H]1CO1 C7H11NO3
N -2.088 0.172 -0.199
C -2.454 0.237 1.217
C -1.253 0.725 2.024
C -0.076 -0.143 1.672
O 0.199 -1.169 2.253
C 0.787 0.305 0.487
O 0.838 1.477 0.186
C 1.559 -0.778 -0.213
C 2.327 -0.257 -1.389
C 1.735 -0.246 -2.722
O 2.703 -1.237 -2.357
H -2.847 -0.212 -0.744
H -1.903 1.101 -0.558
H -3.315 0.879 1.426
H -2.706 -0.773 1.541
H -1.451 0.636 3.089
H -1.028 1.761 1.775
H 2.218 -1.255 0.517
H 0.855 -1.550 -0.529
H 3.099 0.472 -1.173
H 2.075 0.475 -3.452
H 0.727 -0.620 -2.849

CN(/C=C/c1ccc(N)cc1)C[N+](=O)[O-], C10H13N3O2

Rotational constants (GHz): 1.594, 0.222, 0.205

28
CN(/C=C/c1ccc(N)cc1)C[N+](=O)[O-] C10H13N3O2
C -0.481 2.427 2.357
N -1.413 1.506 1.741
C -0.939 0.651 0.748
C 0.290 0.681 0.212
C 0.750 -0.182 -0.879
C 0.077 -1.338 -1.291
C 0.548 -2.115 -2.336
C 1.721 -1.770 -3.012
N 2.229 -2.592 -4.023
C 2.410 -0.630 -2.602
C 1.929 0.143 -1.554
C -2.513 1.086 2.491
N -2.175 0.083 3.619
O -1.016 -0.263 3.752
O -3.119 -0.279 4.300
H -0.071 3.092 1.598
H 0.338 1.900 2.852
H -1.011 3.026 3.092
H -1.684 -0.049 0.393
H 1.012 1.400 0.578
H -0.822 -1.653 -0.778
H 0.011 -3.009 -2.626
H 2.828 -2.114 -4.676
H 1.529 -3.132 -4.503
H 3.329 -0.350 -3.101
H 2.480 1.027 -1.257
H -3.242 0.552 1.887
H -2.995 1.903 3.019